Conformers (calculated, gas phase, atoms numbered as in the SMILES, hydrogens last, machine-learned potential, ±0.1 kcal/mol):

C#C/C=C\[C@@H](F)C=O:

conformer: shape | ΔE (kcal/mol)
- 1: C3-C4-C5-F6 147°; C4-C5-C7-O8 -117° | 0.00
- 2: C3-C4-C5-F6 125°; C4-C5-C7-O8 42° | 0.00
- 3: C3-C4-C5-F6 -21°; C4-C5-C7-O8 84° | 1.89
- 4: C3-C4-C5-F6 -105°; C4-C5-C7-O8 -129° | 3.16

C#C/C=C/[C@@H](N)C=O:

- 1: C3-C4-C5-N6 6°; C4-C5-N6-H13 -170°; C4-C5-C7-O8 -125° | 0.00
- 2: C3-C4-C5-N6 123°; C4-C5-N6-H13 93°; C4-C5-C7-O8 -111° | 0.11
- 3: C3-C4-C5-N6 136°; C4-C5-N6-H13 177°; C4-C5-C7-O8 -119° | 1.02
- 4: C3-C4-C5-N6 -109°; C4-C5-N6-H13 -179°; C4-C5-C7-O8 -119° | 1.04
- 5: C3-C4-C5-N6 10°; C4-C5-N6-H13 -71°; C4-C5-C7-O8 23° | 1.31

C#C/C=C/CC=O:

- 1: C3-C4-C5-C6 127°; C4-C5-C6-O7 4° | 0.00
- 2: C3-C4-C5-C6 -108°; C4-C5-C6-O7 -116° | 0.06
- 3: C3-C4-C5-C6 -23°; C4-C5-C6-O7 119° | 0.85
- 4: C3-C4-C5-C6 7°; C4-C5-C6-O7 -2° | 1.46

C#CC[C@@H](C=C)C=O:

- 1: C2-C3-C4-C5 65°; C3-C4-C5-C6 -126°; C3-C4-C7-O8 -5° | 0.00
- 2: C2-C3-C4-C5 62°; C3-C4-C5-C6 103°; C3-C4-C7-O8 -4° | 0.48
- 3: C2-C3-C4-C5 69°; C3-C4-C5-C6 2°; C3-C4-C7-O8 2° | 0.73
- 4: C2-C3-C4-C5 180°; C3-C4-C5-C6 6°; C3-C4-C7-O8 147° | 1.08
- 5: C2-C3-C4-C5 177°; C3-C4-C5-C6 -107°; C3-C4-C7-O8 -117° | 1.34

C#CC[C@@H](C=O)/C=C/C#N:

- 1: C2-C3-C4-C5 175°; C3-C4-C5-O6 4°; C3-C4-C7-C8 123° | 0.00
- 2: C2-C3-C4-C5 176°; C3-C4-C5-O6 6°; C3-C4-C7-C8 -102° | 0.57
- 3: C2-C3-C4-C5 -62°; C3-C4-C5-O6 133°; C3-C4-C7-C8 117° | 0.85
- 4: C2-C3-C4-C5 61°; C3-C4-C5-O6 119°; C3-C4-C7-C8 111° | 0.97
- 5: C2-C3-C4-C5 -67°; C3-C4-C5-O6 -17°; C3-C4-C7-C8 4° | 1.38

C#CC[C@@H](C=O)/C=C\C(=O)O:

- 1: C2-C3-C4-C5 178°; C3-C4-C5-O6 2°; C3-C4-C7-C8 155°; C7-C8-C9-O10 12°; C8-C9-O11-H19 -180° | 0.00
- 2: C2-C3-C4-C5 -64°; C3-C4-C5-O6 132°; C3-C4-C7-C8 83°; C7-C8-C9-O10 -9°; C8-C9-O11-H19 180° | 0.51
- 3: C2-C3-C4-C5 -71°; C3-C4-C5-O6 -11°; C3-C4-C7-C8 155°; C7-C8-C9-O10 8°; C8-C9-O11-H19 -180° | 0.54
- 4: C2-C3-C4-C5 58°; C3-C4-C5-O6 121°; C3-C4-C7-C8 82°; C7-C8-C9-O10 -8°; C8-C9-O11-H19 -180° | 0.89